Distorted molecules, calculated positions (Å) and forces (eV/Å, ±0.009). Atoms in the order of the SMILES, hydrogens last

# COC[C@H]1CC[C@@H](c2ccco2)C1

Energy above the relaxed shape: 1.967 eV

atom x y z Fx Fy Fz
C1 1.294 -0.079 -3.236 2.008 -3.969 0.189
O2 0.855 -0.272 -1.929 -0.396 -1.177 0.492
C3 0.451 -1.655 -1.688 -3.721 2.672 -1.114
C4 -0.274 -1.676 -0.345 3.421 -2.890 0.970
C5 0.808 -1.440 0.889 -2.162 2.785 -4.083
C6 -0.162 -1.140 1.940 0.854 2.805 3.246
C7 -1.241 -0.150 1.392 2.549 -0.887 -3.019
C8 -0.756 1.272 1.328 0.077 -2.870 -2.252
C9 -0.103 1.982 0.355 -0.792 0.809 3.792
C10 0.192 3.187 1.083 1.319 4.518 -3.197
C11 -0.354 3.159 2.296 -0.212 -1.583 0.074
O12 -0.905 1.901 2.442 -0.393 1.974 2.793
C13 -1.374 -0.717 -0.088 -2.671 -0.805 0.905
H14 1.727 0.843 -3.312 0.643 2.591 -0.229
H15 2.202 -0.815 -3.396 -1.563 1.086 -0.151
H16 0.564 -0.283 -4.005 -0.448 0.036 -0.139
H17 1.192 -2.372 -1.881 1.566 -0.756 0.357
H18 -0.354 -1.893 -2.461 0.800 0.275 0.509
H19 -0.597 -2.778 -0.236 0.141 1.570 -0.010
H20 1.448 -2.239 0.968 1.307 -1.929 0.575
H21 1.381 -0.542 0.523 -0.394 -0.728 0.741
H22 -0.594 -2.035 2.291 -0.839 -1.049 0.418
H23 0.339 -0.644 2.852 -0.715 -0.772 -1.073
H24 -2.139 -0.193 1.906 -1.634 -0.155 1.099
H25 0.128 1.638 -0.575 0.704 -0.531 -2.213
H26 0.575 4.248 0.634 -0.641 -3.010 1.082
H27 -0.433 3.821 3.111 -0.045 0.456 0.556
H28 -1.489 0.055 -0.797 0.421 0.989 -0.794
H29 -2.349 -1.278 -0.215 0.817 0.543 0.472

# C=C(CO/C=C\F)c1ccncc1

Energy above the relaxed shape: 0.713 eV

atom x y z Fx Fy Fz
C1 2.196 0.446 -0.371 -0.031 0.017 0.010
C2 1.096 0.099 0.307 -0.023 -0.071 0.006
C3 1.037 -1.243 0.987 -0.019 -0.023 -0.042
O4 0.111 -2.139 0.368 0.027 -0.005 0.027
C5 0.460 -2.517 -0.886 -0.037 -0.008 -0.024
C6 -0.436 -2.948 -1.767 0.033 0.001 0.014
F7 -1.744 -2.984 -1.480 -0.009 0.003 0.002
C8 -0.077 0.995 0.409 -0.371 0.278 0.021
C9 -1.376 0.501 0.531 -2.607 0.265 0.209
C10 -2.558 1.353 0.621 10.912 3.995 -0.920
N11 -2.300 2.725 0.585 -1.618 -1.537 0.142
C12 -1.052 3.191 0.480 -0.377 -0.686 0.049
C13 0.072 2.384 0.395 0.058 -0.059 -0.009
H14 3.050 -0.216 -0.419 -0.003 0.001 0.010
H15 2.268 1.386 -0.899 0.005 0.002 -0.006
H16 2.032 -1.695 0.993 0.007 0.007 0.001
H17 0.685 -1.148 2.011 -0.006 0.007 0.019
H18 1.507 -2.495 -1.157 0.013 -0.002 -0.005
H19 -0.183 -3.310 -2.750 0.000 0.001 -0.002
H20 -1.567 -0.562 0.542 0.233 -0.117 -0.017
H21 -3.448 1.025 0.695 -6.155 -2.081 0.516
H22 -0.947 4.268 0.473 -0.056 0.011 0.005
H23 1.052 2.835 0.342 0.026 0.001 -0.005

# Fc1cccc(/C=C/C2CCC2)c1

Energy above the relaxed shape: 2.033 eV

atom x y z Fx Fy Fz
F1 4.098 -1.920 -1.104 0.196 -0.357 -0.408
C2 3.093 -1.266 -1.700 0.251 0.935 -0.461
C3 3.204 -0.798 -3.013 3.476 -1.807 -0.789
C4 2.198 -0.037 -3.585 3.240 -1.440 -2.492
C5 1.081 0.155 -2.940 -3.120 1.457 5.340
C6 0.973 -0.123 -1.503 1.644 -2.550 -0.796
C7 -0.239 0.125 -0.730 0.257 1.589 -6.720
C8 -0.498 0.120 0.490 3.138 -2.023 6.505
C9 -1.660 0.470 1.199 -3.114 -0.342 2.013
C10 -2.355 -0.559 2.325 5.310 -0.334 -1.621
C11 -2.639 0.615 3.123 -1.765 1.597 3.629
C12 -1.596 1.421 2.388 1.168 1.922 0.430
C13 2.022 -0.937 -0.915 -2.076 1.700 -1.415
H14 4.184 -1.139 -3.625 -2.437 1.051 1.511
H15 2.314 0.275 -4.618 -0.021 0.030 0.182
H16 0.343 0.802 -3.317 -1.041 0.411 -0.664
H17 -1.026 0.574 -1.304 -0.479 -0.004 -0.834
H18 0.350 -0.240 1.162 -1.011 0.424 -0.483
H19 -2.486 0.784 0.579 -0.191 0.122 -0.539
H20 -1.466 -1.158 2.695 -1.094 0.536 -0.138
H21 -3.051 -1.191 1.941 -2.251 -1.677 -0.795
H22 -3.687 0.924 2.942 0.572 0.250 0.072
H23 -2.524 0.525 4.282 -0.199 0.160 -2.013
H24 -1.632 2.526 2.226 -0.775 -0.769 -0.146
H25 -0.645 1.376 2.921 0.186 -0.679 -0.046
H26 1.922 -1.285 0.083 0.134 -0.200 0.678

# CC(=O)C#CCc1ccc(N)cc1

Energy above the relaxed shape: 7.121 eV

atom x y z Fx Fy Fz
C1 4.728 -1.412 -0.201 -2.392 -0.360 -0.942
C2 3.434 -1.575 0.730 1.989 -0.897 4.030
O3 3.563 -1.756 2.049 -1.030 0.974 -6.617
C4 2.150 -1.598 0.001 22.999 -1.240 11.103
C5 1.184 -1.524 -0.418 -24.761 1.229 -10.446
C6 -0.266 -1.488 -1.007 3.005 4.416 -1.791
C7 -1.140 -0.124 -0.470 6.536 -7.440 0.819
C8 -0.994 0.032 0.903 -5.771 5.500 -5.097
C9 -1.867 1.078 1.322 1.063 0.034 3.998
C10 -2.669 1.863 0.515 7.509 -10.740 -7.594
N11 -3.387 2.754 0.886 -6.157 11.452 6.924
C12 -2.633 1.358 -0.979 -4.976 7.739 2.238
C13 -1.773 0.487 -1.474 -1.386 0.547 0.868
H14 4.738 -0.316 -0.640 -0.136 -2.490 0.395
H15 5.628 -1.583 0.347 0.394 0.032 0.596
H16 4.629 -2.329 -0.974 0.209 2.569 1.228
H17 -0.771 -2.387 -0.854 -0.736 -1.350 0.306
H18 -0.072 -1.290 -2.182 -0.694 -0.752 2.577
H19 -0.543 -0.531 1.554 2.746 -3.109 3.001
H20 -1.862 1.286 2.478 -0.162 -0.097 -2.125
H21 -3.640 3.617 0.392 0.172 -1.263 -0.688
H22 -3.104 3.194 1.865 -0.918 -1.724 -2.333
H23 -3.393 2.145 -1.585 2.096 -2.529 1.002
H24 -1.849 0.154 -2.456 0.399 -0.500 -1.453

# Nc1ccc(CC#C[SiH3])cc1

Energy above the relaxed shape: 0.467 eV

atom x y z Fx Fy Fz
N1 2.186 0.948 -3.333 2.021 -0.758 -2.001
C2 1.367 0.861 -2.266 -3.905 -0.996 0.344
C3 1.604 1.517 -1.074 -0.204 -0.409 0.490
C4 0.681 1.483 -0.014 0.595 -0.304 -1.085
C5 -0.518 0.824 -0.191 -1.038 0.328 0.960
C6 -1.530 0.804 0.974 0.621 -0.898 -0.956
C7 -1.306 -0.368 1.828 -0.733 2.713 -1.835
C8 -1.169 -1.303 2.541 0.501 -3.275 2.185
Si9 -0.925 -2.812 3.588 0.402 1.047 -0.069
C10 -0.842 0.214 -1.407 0.594 -0.156 -0.603
C11 0.064 0.203 -2.472 2.095 2.451 4.287
H12 2.089 0.191 -4.031 0.004 0.833 0.798
H13 3.165 1.049 -3.085 -0.246 0.092 -0.189
H14 2.548 2.000 -0.941 0.428 0.340 0.085
H15 0.961 1.946 0.918 -0.192 0.079 0.158
H16 -2.542 0.786 0.572 -0.061 -0.074 0.047
H17 -1.431 1.695 1.556 0.091 0.608 0.400
H18 -1.974 -3.798 3.313 0.000 -0.108 -0.044
H19 -0.993 -2.366 5.008 -0.030 -0.220 -0.241
H20 0.446 -3.341 3.328 -0.403 -0.024 0.031
H21 -1.804 -0.281 -1.512 0.114 0.092 -0.006
H22 -0.148 -0.235 -3.355 -0.655 -1.362 -2.756

# N#C/C=C\c1cccc(CCl)c1

Energy above the relaxed shape: 0.306 eV

atom x y z Fx Fy Fz
N1 -3.394 -1.764 0.057 0.070 -0.270 0.070
C2 -3.126 -0.729 -0.386 -0.267 0.471 -0.148
C3 -2.911 0.576 -0.927 1.578 0.668 0.376
C4 -1.716 1.261 -0.871 -1.188 -0.153 -0.686
C5 -0.392 0.901 -0.369 -1.778 -2.961 0.357
C6 0.560 1.867 -0.273 0.388 1.180 -0.495
C7 1.814 1.561 0.181 0.559 -0.426 0.805
C8 2.099 0.268 0.626 2.375 1.030 0.560
C9 1.177 -0.726 0.549 -2.574 -1.056 -0.899
C10 1.461 -2.134 0.906 0.458 -0.371 1.745
Cl11 2.369 -2.967 -0.342 0.402 -0.376 -0.757
C12 -0.111 -0.456 0.036 0.964 2.120 -0.141
H13 -3.768 1.083 -1.346 0.023 -0.184 -0.030
H14 -1.749 2.243 -1.349 -0.075 -0.146 0.255
H15 0.321 2.875 -0.596 0.066 -0.085 0.077
H16 2.543 2.340 0.281 0.322 0.139 -0.039
H17 3.116 0.047 1.058 -1.170 0.231 -0.587
H18 2.116 -2.177 1.805 -0.591 -0.018 -0.491
H19 0.555 -2.728 1.091 0.308 0.398 -0.058
H20 -0.871 -1.211 -0.068 0.129 -0.192 0.087